# Computed conformers (isolated molecules, atoms numbered as in the SMILES, hydrogens last, machine-learned potential, ±0.4 kJ/mol)

## CC(=O)Nc1cccc(C=O)c1

conformer	shape	ΔE (kJ/mol)
1	C1-C2-N4-C5 -178°; C2-N4-C5-C6 -2°; C8-C9-C10-O11 179°	0.00
2	C1-C2-N4-C5 -178°; C2-N4-C5-C6 178°; C8-C9-C10-O11 0°	1.93
3	C1-C2-N4-C5 177°; C2-N4-C5-C6 1°; C8-C9-C10-O11 1°	3.48
4	C1-C2-N4-C5 -178°; C2-N4-C5-C6 179°; C8-C9-C10-O11 179°	6.33
5	C1-C2-N4-C5 -1°; C2-N4-C5-C6 -179°; C8-C9-C10-O11 179°	16.22

## CC(=O)Nc1cccc(CCl)c1

conformer	shape	ΔE (kJ/mol)
1	C1-C2-N4-C5 -177°; C2-N4-C5-C6 174°; C8-C9-C10-Cl11 81°	0.00
2	C1-C2-N4-C5 177°; C2-N4-C5-C6 4°; C8-C9-C10-Cl11 100°	0.43
3	C1-C2-N4-C5 -2°; C2-N4-C5-C6 -134°; C8-C9-C10-Cl11 97°	9.93
4	C1-C2-N4-C5 0°; C2-N4-C5-C6 0°; C8-C9-C10-Cl11 93°	16.49

## CC(=O)Nc1cccc(OC(C)=O)c1

conformer	shape	ΔE (kJ/mol)
1	C1-C2-N4-C5 -178°; C2-N4-C5-C6 176°; C8-C9-O10-C11 70°; C9-O10-C11-C12 179°	0.00
2	C1-C2-N4-C5 -177°; C2-N4-C5-C6 -5°; C8-C9-O10-C11 -133°; C9-O10-C11-C12 178°	0.22
3	C1-C2-N4-C5 177°; C2-N4-C5-C6 1°; C8-C9-O10-C11 -65°; C9-O10-C11-C12 178°	1.56
4	C1-C2-N4-C5 -177°; C2-N4-C5-C6 -1°; C8-C9-O10-C11 75°; C9-O10-C11-C12 -178°	1.78
5	C1-C2-N4-C5 -3°; C2-N4-C5-C6 -134°; C8-C9-O10-C11 126°; C9-O10-C11-C12 179°	7.31

## CC(=O)Nc1cccc(OC(F)(F)F)c1

conformer	shape	ΔE (kJ/mol)
1	C1-C2-N4-C5 -178°; C2-N4-C5-C6 179°; C8-C9-O10-C11 1°; C9-O10-C11-F12 -61°	0.00
2	C1-C2-N4-C5 -177°; C2-N4-C5-C6 178°; C8-C9-O10-C11 -179°; C9-O10-C11-F12 180°	0.38
3	C1-C2-N4-C5 179°; C2-N4-C5-C6 1°; C8-C9-O10-C11 0°; C9-O10-C11-F12 61°	0.74
4	C1-C2-N4-C5 -179°; C2-N4-C5-C6 -1°; C8-C9-O10-C11 -180°; C9-O10-C11-F12 -61°	0.89
5	C1-C2-N4-C5 -4°; C2-N4-C5-C6 -136°; C8-C9-O10-C11 1°; C9-O10-C11-F12 61°	11.91